## Calculated conformers (isolated molecules, atoms numbered as in the SMILES, hydrogens last, ±0.004 eV)

### CC[C@@H]1C[C@H]2CCCC[C@@H](C(F)F)[C@@H]2[C@H](F)C1

| conformer | shape | energy above the lowest (eV) |
| --- | --- | --- |
| 1 | C1-C2-C3-C4 -177°; C9-C10-C11-F12 -49°; C2 on C3 axial; C6 on C5 equatorial; C10 on C14 equatorial; F16 on C15 axial | 0.000 |
| 2 | C1-C2-C3-C4 -175°; C9-C10-C11-F12 -62°; C2 on C3 axial; C6 on C5 equatorial; C10 on C14 equatorial; F16 on C15 axial | 0.033 |
| 3 | C1-C2-C3-C4 -67°; C9-C10-C11-F12 74°; C2 on C3 axial; C6 on C5 equatorial; C10 on C14 equatorial; F16 on C15 axial | 0.064 |
| 4 | C1-C2-C3-C4 -168°; C9-C10-C11-F12 -55° | 0.122 |
| 5 | C1-C2-C3-C4 -177°; C9-C10-C11-F12 -56° | 0.129 |

### CC[C@@H]1C[C@@H](F)C[C@@]2(C(=O)[C@H]3CCO[C@H](OC)CC3)N[C@H](F)C[C@H]12

| conformer | shape | energy above the lowest (eV) |
| --- | --- | --- |
| 1 | C1-C2-C3-C4 -59°; C7-C8-C9-O10 -122°; C8-C9-C11-C12 124°; O14-C15-O16-C17 64° | 0.000 |
| 2 | C1-C2-C3-C4 -62°; C7-C8-C9-O10 -23°; C8-C9-C11-C12 141°; O14-C15-O16-C17 63° | 0.074 |
| 3 | C1-C2-C3-C4 -60°; C7-C8-C9-O10 -27°; C8-C9-C11-C12 149°; O14-C15-O16-C17 64° | 0.139 |
| 4 | C1-C2-C3-C4 -157°; C7-C8-C9-O10 -119°; C8-C9-C11-C12 118°; O14-C15-O16-C17 65° | 0.139 |
| 5 | C1-C2-C3-C4 -153°; C7-C8-C9-O10 -64°; C8-C9-C11-C12 161°; O14-C15-O16-C17 63°; C2 on C3 axial; F6 on C5 equatorial; C9 on C8 axial; N20 on C8 equatorial; C23 on C24 equatorial | 0.175 |

### CC[C@@H]1C[C@@H](F)C[C@]2(C(=O)[C@@H]3CCO[C@H](OC)CC3)N[C@@H](F)C[C@H]12

| conformer | shape | energy above the lowest (eV) |
| --- | --- | --- |
| 1 | C1-C2-C3-C4 -174°; C7-C8-C9-O10 109°; C8-C9-C11-C12 -123°; O14-C15-O16-C17 63° | 0.000 |
| 2 | C1-C2-C3-C4 -61°; C7-C8-C9-O10 109°; C8-C9-C11-C12 -121°; O14-C15-O16-C17 64° | 0.001 |
| 3 | C1-C2-C3-C4 -67°; C7-C8-C9-O10 -8°; C8-C9-C11-C12 -105°; O14-C15-O16-C17 64°; C2 on C3 equatorial; F6 on C5 axial; C9 on C8 axial; N20 on C8 equatorial; C23 on C24 axial | 0.115 |
| 4 | C1-C2-C3-C4 -173°; C7-C8-C9-O10 85°; C8-C9-C11-C12 -171°; O14-C15-O16-C17 63° | 0.126 |
| 5 | C1-C2-C3-C4 -56°; C7-C8-C9-O10 -98°; C8-C9-C11-C12 -130°; O14-C15-O16-C17 64°; C2 on C3 axial; F6 on C5 equatorial; C9 on C8 equatorial; N20 on C8 axial; C23 on C24 equatorial | 0.164 |

### CC[C@@H]1C[C@@H](N(C)C)CCN1

| conformer | shape | energy above the lowest (eV) |
| --- | --- | --- |
| 1 | C1-C2-C3-C4 -174°; C4-C5-N6-C7 -58°; C2 on C3 equatorial; N6 on C5 axial | 0.000 |
| 2 | C1-C2-C3-C4 61°; C4-C5-N6-C7 -59°; C2 on C3 equatorial; N6 on C5 axial | 0.042 |
| 3 | C1-C2-C3-C4 -177°; C4-C5-N6-C7 -71°; C2 on C3 equatorial; N6 on C5 axial | 0.144 |
| 4 | C1-C2-C3-C4 -172°; C4-C5-N6-C7 -159°; C2 on C3 equatorial; N6 on C5 axial | 0.174 |
| 5 | C1-C2-C3-C4 -61°; C4-C5-N6-C7 -158°; C2 on C3 equatorial; N6 on C5 axial | 0.187 |

### CC[C@@H]1C[C@H](N(C)C)CCN1

| conformer | shape | energy above the lowest (eV) |
| --- | --- | --- |
| 1 | C1-C2-C3-C4 -176°; C4-C5-N6-C7 58°; C2 on C3 equatorial; N6 on C5 equatorial | 0.000 |
| 2 | C1-C2-C3-C4 59°; C4-C5-N6-C7 58°; C2 on C3 equatorial; N6 on C5 equatorial | 0.035 |
| 3 | C1-C2-C3-C4 60°; C4-C5-N6-C7 -55°; C2 on C3 equatorial; N6 on C5 equatorial | 0.037 |
| 4 | C1-C2-C3-C4 -174°; C4-C5-N6-C7 71°; C2 on C3 equatorial; N6 on C5 equatorial | 0.039 |
| 5 | C1-C2-C3-C4 64°; C4-C5-N6-C7 58°; C2 on C3 equatorial; N6 on C5 equatorial | 0.067 |

### CC[C@@H]1C[C@@H](N(C)C)O[C@@]1(Br)N(C)B(O)OC(C)=O

| conformer | shape | energy above the lowest (eV) |
| --- | --- | --- |
| 1 | C1-C2-C3-C4 -68°; C4-C5-N6-C7 -69°; O9-C10-N12-C13 157°; C10-N12-B14-O15 -178°; N12-B14-O15-H38 -180°; hydrogen bond O15-H···O19 1.85 Å | 0.000 |
| 2 | C1-C2-C3-C4 -67°; C4-C5-N6-C7 -78°; O9-C10-N12-C13 166°; C10-N12-B14-O15 11°; N12-B14-O15-H38 3°; hydrogen bond O15-H···O9 1.84 Å | 0.084 |
| 3 | C1-C2-C3-C4 -68°; C4-C5-N6-C7 48°; O9-C10-N12-C13 158°; C10-N12-B14-O15 -179°; N12-B14-O15-H38 176° | 0.363 |